# Computed geometry (gas phase, Å, at the energy minimum)

## O=C(Nc1cnoc1)Nc1nn[nH]n1, C5H5N7O2

19
C5H5N7O2
H -4.539 -2.131 -0.580
C 0.572 -0.143 -1.123
C -1.746 -1.057 -0.919
O 1.516 -0.001 -1.872
N -3.220 -1.162 0.615
H 0.892 1.383 2.837
N -0.581 -0.786 -1.580
N 2.796 2.010 2.350
C 1.655 1.433 2.078
H -0.291 0.120 0.715
O 3.549 1.916 1.196
N 0.541 0.284 0.164
C 2.838 1.278 0.245
N -2.005 -0.728 0.368
H -0.516 -1.091 -2.536
C 1.620 0.944 0.746
H 3.305 1.135 -0.709
N -3.627 -1.715 -0.496
N -2.760 -1.689 -1.501

Rotational constants (GHz): 1.910, 0.346, 0.293

## Cc1ccsc1NC(=O)Nc1nnno1, C7H7N5O2S

22
C7H7N5O2S
H -0.370 -0.640 -0.106
N -1.722 -4.208 -1.613
O -0.642 -3.594 -2.379
S 1.868 2.256 -0.276
H -0.773 -0.269 2.281
C 0.491 2.759 1.829
C 0.655 1.135 0.210
N 0.365 -0.048 -0.478
N -1.155 -2.336 -0.648
C -1.113 0.721 1.973
C -0.395 -2.490 -1.705
C -0.009 1.518 1.346
H 1.071 -1.928 -2.984
H 0.110 3.246 2.714
N 0.572 -1.666 -2.150
N -1.953 -3.447 -0.662
C 1.006 -0.437 -1.596
H -1.949 0.583 1.285
O 1.900 0.163 -2.152
H 2.042 4.184 1.197
C 1.495 3.267 1.058
H -1.493 1.230 2.856

Rotational constants (GHz): 1.242, 0.304, 0.244